A molecule relaxed and distorted, calculated positions (bohr). Atoms in the order of the SMILES, hydrogens last

CC(=O)NC[C@](N)(C#N)N(C)C

Relaxed:
C1: at (-3.399, -6.602, 1.385)
C2: at (-3.249, -3.858, 0.632)
O3: at (-4.657, -2.935, -0.938)
N4: at (-1.436, -2.478, 1.832)
C5: at (-1.143, 0.198, 1.415)
C6: at (0.903, 0.776, -0.592)
N7: at (0.499, -0.583, -2.934)
C8: at (3.370, -0.098, 0.492)
N9: at (5.236, -0.687, 1.470)
N10: at (0.937, 3.463, -1.152)
C11: at (2.923, 4.138, -2.949)
C12: at (1.132, 5.071, 1.077)
H13: at (-1.899, -7.167, 2.670)
H14: at (-3.315, -7.753, -0.313)
H15: at (-5.219, -6.933, 2.280)
H16: at (-0.331, -3.334, 3.115)
H17: at (-0.686, 1.087, 3.210)
H18: at (-2.925, 0.945, 0.706)
H19: at (0.774, -2.454, -2.654)
H20: at (-1.336, -0.360, -3.442)
H21: at (2.813, 2.915, -4.588)
H22: at (4.815, 3.974, -2.111)
H23: at (2.633, 6.087, -3.531)
H24: at (2.811, 4.648, 2.224)
H25: at (-0.543, 4.924, 2.254)
H26: at (1.275, 7.019, 0.443)

0.0139 hartree higher:
C1: at (-3.399, -6.602, 1.385)
C2: at (-3.249, -3.858, 0.632)
O3: at (-4.657, -2.935, -0.938)
N4: at (-1.436, -2.478, 1.832)
C5: at (-1.143, 0.198, 1.415)
C6: at (0.903, 0.776, -0.592)
N7: at (0.499, -0.583, -2.934)
C8: at (3.370, -0.098, 0.492)
N9: at (5.236, -0.687, 1.470)
N10: at (0.934, 3.249, -1.106)
C11: at (2.923, 4.138, -2.949)
C12: at (1.132, 5.071, 1.077)
H13: at (-1.899, -7.167, 2.670)
H14: at (-3.315, -7.753, -0.313)
H15: at (-5.219, -6.933, 2.280)
H16: at (-0.331, -3.334, 3.115)
H17: at (-0.686, 1.087, 3.210)
H18: at (-2.925, 0.945, 0.706)
H19: at (0.774, -2.454, -2.654)
H20: at (-1.336, -0.360, -3.442)
H21: at (2.813, 2.915, -4.588)
H22: at (4.815, 3.974, -2.111)
H23: at (2.633, 6.087, -3.531)
H24: at (2.811, 4.648, 2.224)
H25: at (-0.543, 4.924, 2.254)
H26: at (1.275, 7.019, 0.443)